Calculated reaction thermochemistry (isolated molecules, 298.15 K, ±0.6 kcal/mol)

| reaction | heat of reaction (kcal/mol) |
| --- | --- |
| CC(=O)c1nnc[nH]1 + hydrogen cyanide (C#N) ⇌ CC(O)(C#N)c1nnc[nH]1 | -5.2 |
| CC(=O)c1nnc[nH]1 + chlorine (ClCl) ⇌ CC(=O)c1nnc(Cl)[nH]1 + hydrogen chloride (Cl) | -25.5 |
| CC(=O)c1nnc[nH]1 + nitric acid (O[N+](=O)[O-]) ⇌ CC(=O)c1nnc([N+](=O)[O-])[nH]1 + water (O) | -20.5 |
| CC(=O)c1nnc[nH]1 + hydroxylamine (NO) ⇌ CC(=NO)c1nnc[nH]1 + water (O) | -11.6 |
| CC(=O)c1nnc[nH]1 + chlorine (ClCl) ⇌ O=C(CCl)c1nnc[nH]1 + hydrogen chloride (Cl) | -23.2 |
| CC(=O)c1nnc[nH]1 + water (O) ⇌ CC(O)(O)c1nnc[nH]1 | -1.8 |
| CC(=O)c1nnc[nH]1 + methanol (CO) ⇌ COC(C)(O)c1nnc[nH]1 | -6.9 |
| CC(=O)c1nnc[nH]1 + methylamine (CN) ⇌ CN=C(C)c1nnc[nH]1 + water (O) | -3.3 |
| O=C(CO)CCCO + methane (C) ⇌ ethanol (CCO) + O=CCCCO | 11.1 |
| O=C(CO)CCCO + hydrogen cyanide (C#N) ⇌ N#CC(O)(CO)CCCO | -11.8 |
| O=C(CO)CCCO ⇌ O=CC(=O)CCCO + hydrogen ([H][H]) | 23.8 |
| O=C(CO)CCCO + methanol (CO) ⇌ COC(O)(CO)CCCO | -6.9 |
| O=C(CO)CCCO + hydrogen ([H][H]) ⇌ OCCCC(O)CO | -13.3 |
| O=C(CO)CCCO + chlorine (ClCl) ⇌ O=C(CO)CC(Cl)CO + hydrogen chloride (Cl) | -29.8 |
| O=C(CO)CCCO + methane (C) ⇌ 1-butanol (CCCCO) + O=CCO | 11.7 |
| O=C(CO)CCCO + methylamine (CN) ⇌ CN=C(CO)CCCO + water (O) | -0.7 |